Proton affinity by substituent (calculated, isolated molecules, 298.15 K, from a machine-learned potential, ±3 kJ/mol)

{"substituent": "trifluoromethyl", "molecule": "CC(C)COC(=O)c1cccc(C(F)(F)F)c1", "product": "CC(C)C[OH+]C(=O)c1cccc(C(F)(F)F)c1", "proton_affinity_kj_per_mol": 755}
{"substituent": "mercapto", "molecule": "CC(C)COC(=O)c1cccc(S)c1", "product": "CC(C)C[OH+]C(=O)c1cccc(S)c1", "proton_affinity_kj_per_mol": 773}
{"substituent": "hydroxy", "molecule": "CC(C)COC(=O)c1cccc(O)c1", "product": "CC(C)C[OH+]C(=O)c1cccc(O)c1", "proton_affinity_kj_per_mol": 778}
{"substituent": "methoxycarbonyl", "molecule": "COC(=O)c1cccc(C(=O)OCC(C)C)c1", "product": "COC(=O)c1cccc(C(=O)[OH+]CC(C)C)c1", "proton_affinity_kj_per_mol": 782}
{"substituent": "isopropyl", "molecule": "CC(C)COC(=O)c1cccc(C(C)C)c1", "product": "CC(C)C[OH+]C(=O)c1cccc(C(C)C)c1", "proton_affinity_kj_per_mol": 786}
{"substituent": "tert-butyl", "molecule": "CC(C)COC(=O)c1cccc(C(C)(C)C)c1", "product": "CC(C)C[OH+]C(=O)c1cccc(C(C)(C)C)c1", "proton_affinity_kj_per_mol": 789}
{"substituent": "acetoxy", "molecule": "CC(=O)Oc1cccc(C(=O)OCC(C)C)c1", "product": "CC(=O)Oc1cccc(C(=O)[OH+]CC(C)C)c1", "proton_affinity_kj_per_mol": 792}
{"substituent": "aminomethyl", "molecule": "CC(C)COC(=O)c1cccc(CN)c1", "product": "CC(C)C[OH+]C(=O)c1cccc(CN)c1", "proton_affinity_kj_per_mol": 794}